Vibrations (calculated, gas phase, harmonic)

CS[C@]12CCCC[C@]1(/C=N/O)[C@@H](P(C)C)CC[C@H]2Cl, C14H25ClNOPS

Harmonic vibrations (cm^-1): 56, 61, 74, 93, 104, 118, 147, 162, 170, 176, 186, 198, 208, 211, 216, 230, 249, 263, 272, 286, 317, 326, 340, 347, 371, 394, 400, 413, 429, 454, 473, 518, 548, 595, 602, 669, 682, 719, 725, 742, 766, 787, 814, 831, 855, 865, 883, 894, 917, 926, 935, 960, 967, 974, 977, 981, 987, 997, 1033, 1049, 1064, 1090, 1109, 1119, 1140, 1159, 1175, 1194, 1208, 1230, 1262, 1277, 1292, 1296, 1307, 1310, 1316, 1330, 1337, 1349, 1364, 1367, 1377, 1381, 1387, 1393, 1400, 1440, 1468, 1470, 1476, 1481, 1482, 1484, 1484, 1490, 1492, 1500, 1506, 1510, 1682, 3001, 3026, 3031, 3038, 3042, 3044, 3048, 3051, 3056, 3063, 3076, 3084, 3088, 3101, 3106, 3109, 3110, 3113, 3122, 3125, 3131, 3132, 3140, 3166, 3838
Zero-point energy: 986.8 kJ/mol
Entropy at 298.15 K (vibrations below 60 cm^-1 counted as 60): 618.2 J/(mol K)
Rotational constants (GHz): 0.371, 0.252, 0.241

CS[C@]12CCCC[C@@]1(/C=N/O)[C@H](P(C)C)CC[C@H]2Cl, C14H25ClNOPS

Harmonic vibrations (cm^-1): 50, 54, 62, 84, 121, 127, 144, 167, 175, 180, 182, 198, 205, 213, 224, 240, 244, 258, 278, 282, 297, 302, 335, 351, 368, 389, 411, 415, 421, 474, 481, 516, 531, 581, 608, 661, 688, 721, 740, 745, 774, 791, 804, 828, 866, 880, 882, 902, 914, 929, 949, 961, 966, 976, 979, 982, 991, 1002, 1032, 1039, 1068, 1083, 1113, 1116, 1142, 1172, 1177, 1193, 1200, 1239, 1263, 1269, 1288, 1304, 1307, 1314, 1317, 1327, 1333, 1351, 1363, 1374, 1378, 1379, 1385, 1395, 1398, 1441, 1467, 1471, 1482, 1482, 1482, 1485, 1490, 1495, 1499, 1502, 1509, 1511, 1691, 3020, 3027, 3030, 3036, 3037, 3043, 3046, 3049, 3057, 3068, 3080, 3084, 3086, 3090, 3103, 3110, 3112, 3114, 3116, 3121, 3122, 3126, 3135, 3143, 3837
Zero-point energy: 987.0 kJ/mol
Entropy at 298.15 K (vibrations below 60 cm^-1 counted as 60): 619.1 J/(mol K)
Rotational constants (GHz): 0.392, 0.242, 0.223

CS[C@]12CCCC[C@@]1(/C=N/O)[C@@H](P(C)C)CC[C@H]2Cl, C14H25ClNOPS

Harmonic vibrations (cm^-1): 50, 59, 75, 78, 98, 114, 126, 156, 174, 193, 200, 205, 210, 213, 222, 233, 252, 262, 267, 274, 307, 322, 330, 337, 365, 380, 390, 401, 414, 460, 490, 512, 539, 590, 601, 674, 690, 720, 729, 741, 748, 800, 808, 825, 852, 874, 883, 901, 916, 930, 952, 958, 962, 969, 972, 976, 988, 1002, 1024, 1043, 1084, 1093, 1102, 1108, 1137, 1146, 1188, 1206, 1222, 1239, 1246, 1278, 1288, 1298, 1312, 1316, 1325, 1326, 1348, 1353, 1362, 1370, 1380, 1381, 1388, 1397, 1403, 1437, 1467, 1468, 1475, 1479, 1481, 1484, 1488, 1491, 1496, 1502, 1503, 1516, 1691, 3022, 3028, 3029, 3036, 3038, 3040, 3046, 3046, 3052, 3054, 3074, 3077, 3089, 3096, 3105, 3107, 3114, 3114, 3121, 3126, 3129, 3133, 3133, 3144, 3843
Zero-point energy: 986.3 kJ/mol
Entropy at 298.15 K (vibrations below 60 cm^-1 counted as 60): 621.6 J/(mol K)
Rotational constants (GHz): 0.364, 0.269, 0.227